# Conformers (computed, isolated molecules, atoms numbered as in the SMILES, hydrogens last, ±0.4 kJ/mol)

## N[C@@H]1C[C@@H](NC(=O)Nc2cccc(S(N)(=O)=O)c2S)[C@H]2CCC[C@H]21

conformer  shape                                                                                      energy above the lowest (kJ/mol)
1          H25-N1-C2-C3 -67°; C3-C4-N5-C6 -174°; C4-N5-C6-O7 9°; N5-C6-N8-C9 179°; C6-N8-C9-C10 -19°  0.00
2          H25-N1-C2-C3 57°; C3-C4-N5-C6 -166°; C4-N5-C6-O7 7°; N5-C6-N8-C9 173°; C6-N8-C9-C10 -24°   6.32
3          H25-N1-C2-C3 -58°; C3-C4-N5-C6 -169°; C4-N5-C6-O7 9°; N5-C6-N8-C9 177°; C6-N8-C9-C10 -13°  8.39
4          H25-N1-C2-C3 56°; C3-C4-N5-C6 -163°; C4-N5-C6-O7 8°; N5-C6-N8-C9 -178°; C6-N8-C9-C10 5°    10.17
5          H25-N1-C2-C3 -63°; C3-C4-N5-C6 -73°; C4-N5-C6-O7 -5°; N5-C6-N8-C9 -175°; C6-N8-C9-C10 8°   14.97

## N[C@@H]1C[C@H](NC(=O)Nc2cccc(S(N)(=O)=O)c2S)[C@@H]2CCC[C@@H]21

conformer  shape                                                                                                                       energy above the lowest (kJ/mol)
1          H25-N1-C2-C3 176°; C3-C4-N5-C6 158°; C4-N5-C6-O7 -8°; N5-C6-N8-C9 -171°; C6-N8-C9-C10 7°; hydrogen bond N5-H···N1 2.10 Å    0.00
2          H25-N1-C2-C3 177°; C3-C4-N5-C6 160°; C4-N5-C6-O7 -10°; N5-C6-N8-C9 170°; C6-N8-C9-C10 -11°; hydrogen bond N5-H···N1 2.11 Å  4.07
3          H25-N1-C2-C3 -65°; C3-C4-N5-C6 174°; C4-N5-C6-O7 -11°; N5-C6-N8-C9 -178°; C6-N8-C9-C10 13°                                  9.40
4          H25-N1-C2-C3 -63°; C3-C4-N5-C6 -178°; C4-N5-C6-O7 165°; N5-C6-N8-C9 176°; C6-N8-C9-C10 -7°                                  10.72
5          H25-N1-C2-C3 179°; C3-C4-N5-C6 160°; C4-N5-C6-O7 -168°; N5-C6-N8-C9 -178°; C6-N8-C9-C10 29°                                 12.69

## CN1CC[C@@H]2NCCC[C@@H]21

conformer  shape                                 energy above the lowest (kJ/mol)
1          C4 on C5 equatorial; N2 on C10 axial  0.00
2          C4 on C5 equatorial; N2 on C10 axial  9.28
3          C4 on C5 axial; N2 on C10 equatorial  18.06
4          differs in other angles               22.29